Bond dissociation enthalpies (calculated, gas phase, 298.15 K, ±0.5 kcal/mol):

C=NOC(=O)CC#N

{"bond": "N-O", "radicals_formed": "C=[N] + N#CCC([O])=O", "bond_dissociation_enthalpy_kcal_per_mol": 51.4}
{"bond": "C-O", "radicals_formed": "C=N[O] + N#CC[C]=O", "bond_dissociation_enthalpy_kcal_per_mol": 72.3}
{"bond": "C-C", "radicals_formed": "C=NO[C]=O + [CH2]C#N", "bond_dissociation_enthalpy_kcal_per_mol": 80.1}
{"bond": "C-C", "radicals_formed": "[CH2]C(=O)ON=C + [C]#N", "bond_dissociation_enthalpy_kcal_per_mol": 112.6}
{"bond": "C-H", "radicals_formed": "[CH]=NOC(=O)CC#N + [H] (hydrogen atom)", "bond_dissociation_enthalpy_kcal_per_mol": 105.4}
{"bond": "C-H", "radicals_formed": "C=NOC(=O)[CH]C#N + [H] (hydrogen atom)", "bond_dissociation_enthalpy_kcal_per_mol": 90.7}

C=NOC(=O)CC(=O)O

{"bond": "N-O", "radicals_formed": "C=[N] + [O]C(=O)CC(=O)O", "bond_dissociation_enthalpy_kcal_per_mol": 51.5}
{"bond": "C-O", "radicals_formed": "C=N[O] + O=[C]CC(=O)O", "bond_dissociation_enthalpy_kcal_per_mol": 72.6}
{"bond": "C-C", "radicals_formed": "C=NO[C]=O + [CH2]C(=O)O", "bond_dissociation_enthalpy_kcal_per_mol": 85.1}
{"bond": "C-C", "radicals_formed": "[CH2]C(=O)ON=C + O=[C]O", "bond_dissociation_enthalpy_kcal_per_mol": 86.7}
{"bond": "C-O", "radicals_formed": "C=NOC(=O)C[C]=O + [OH] (hydroxyl radical)", "bond_dissociation_enthalpy_kcal_per_mol": 109.3}
{"bond": "C-H", "radicals_formed": "[CH]=NOC(=O)CC(=O)O + [H] (hydrogen atom)", "bond_dissociation_enthalpy_kcal_per_mol": 105.5}
{"bond": "C-H", "radicals_formed": "C=NOC(=O)[CH]C(=O)O + [H] (hydrogen atom)", "bond_dissociation_enthalpy_kcal_per_mol": 93.4}
{"bond": "O-H", "radicals_formed": "C=NOC(=O)CC([O])=O + [H] (hydrogen atom)", "bond_dissociation_enthalpy_kcal_per_mol": 110.3}

C=NOC(=O)CC(C)=O

{"bond": "N-O", "radicals_formed": "C=[N] + CC(=O)CC([O])=O", "bond_dissociation_enthalpy_kcal_per_mol": 51.0}
{"bond": "C-O", "radicals_formed": "C=N[O] + CC(=O)C[C]=O", "bond_dissociation_enthalpy_kcal_per_mol": 72.1}
{"bond": "C-C", "radicals_formed": "C=NO[C]=O + [CH2]C(C)=O", "bond_dissociation_enthalpy_kcal_per_mol": 84.3}
{"bond": "C-C", "radicals_formed": "[CH2]C(=O)ON=C + C[C]=O (acetyl radical)", "bond_dissociation_enthalpy_kcal_per_mol": 78.6}
{"bond": "C-C", "radicals_formed": "C=NOC(=O)C[C]=O + [CH3] (methyl radical)", "bond_dissociation_enthalpy_kcal_per_mol": 85.6}
{"bond": "C-H", "radicals_formed": "[CH]=NOC(=O)CC(C)=O + [H] (hydrogen atom)", "bond_dissociation_enthalpy_kcal_per_mol": 105.5}
{"bond": "C-H", "radicals_formed": "C=NOC(=O)[CH]C(C)=O + [H] (hydrogen atom)", "bond_dissociation_enthalpy_kcal_per_mol": 92.8}
{"bond": "C-H", "radicals_formed": "[CH2]C(=O)CC(=O)ON=C + [H] (hydrogen atom)", "bond_dissociation_enthalpy_kcal_per_mol": 96.6}